A distorted molecule, computed positions (Å) and forces (eV/Å, ±0.009). Atoms in the order of the SMILES, hydrogens last

**[SiH3][C@H]1C=C[C@H](c2cccs2)C=C1**

Energy above the relaxed shape: 6.870 eV

atom x y z Fx Fy Fz
Si1 3.644 1.386 -0.170 -2.429 -7.797 1.529
C2 1.849 1.414 0.683 1.345 -9.908 -8.737
C3 0.960 1.719 -0.428 2.956 6.725 2.323
C4 0.093 0.957 -0.852 -8.379 -6.171 -6.263
C5 -0.162 -0.622 -0.522 -2.562 6.428 5.645
C6 -1.751 -0.757 -0.153 6.414 -4.795 -7.565
C7 -2.470 -1.729 -0.864 0.845 -1.168 -0.220
C8 -3.719 -1.945 -0.322 4.076 9.162 6.016
C9 -4.025 -0.839 0.718 6.995 -3.107 -5.268
S10 -2.415 0.059 0.942 -6.092 2.115 4.738
C11 0.625 -0.870 0.762 1.936 3.370 -1.224
C12 1.551 0.055 1.279 -0.740 -3.544 0.087
H13 3.536 0.213 -1.307 0.115 1.563 1.313
H14 3.974 2.486 -0.685 1.476 5.800 -2.672
H15 4.734 0.940 0.718 -0.065 0.066 0.239
H16 1.950 2.001 1.334 0.863 8.981 9.246
H17 0.817 2.787 -0.776 0.870 -1.121 0.494
H18 -0.734 1.350 -1.795 2.562 -1.122 2.928
H19 0.085 -1.109 -1.341 0.950 -2.846 -3.527
H20 -2.088 -2.412 -1.689 -0.130 1.294 1.242
H21 -4.417 -2.449 -0.669 -6.182 -4.916 -2.958
H22 -4.817 -0.736 1.281 -3.793 0.789 2.884
H23 0.415 -1.767 1.234 0.031 -1.610 1.068
H24 2.167 -0.463 2.130 -1.059 1.811 -1.318

Bond to hydrogen, length, relaxed length, force on H away from its neighbour:
Si1–H13 1.637 1.475 -2.039
Si1–H14 1.259 1.478 6.549
Si1–H15 1.475 1.477 0.076
C2–H16 0.882 1.095 12.895
C3–H17 1.132 1.084 -1.319
C4–H18 1.314 1.083 -4.048
C5–H19 0.984 1.096 4.581
C7–H20 1.137 1.081 -1.722
C8–H21 0.928 1.078 8.424
C9–H22 0.977 1.076 4.819
C11–H23 1.035 1.082 1.876
C12–H24 1.171 1.084 -2.315